Tautomers (computed, isolated molecules, 298.15 K, machine-learned potential, ±0.5 kcal/mol)

| tautomer A | tautomer B | ΔH (A to B) (kcal/mol) | ΔG (A to B) (kcal/mol) | B at equilibrium (%) |
| --- | --- | --- | --- | --- |
| CS(=O)(=O)c1cc(O)oc1O | CS(=O)(=O)C1CC(=O)OC1=O | -28.0 | -27.9 | >99 |
| CS(=O)(=O)C1C=C(O)OC1=O | CS(=O)(=O)C1CC(=O)OC1=O | -20.0 | -19.8 | >99 |
| CS(=O)(=O)C1=C(O)OC(=O)C1 | CS(=O)(=O)C1CC(=O)OC1=O | -12.5 | -12.8 | >99 |
| OC1=C(F)CC(F)CC1 | O=C1CCC(F)CC1F | -6.6 | -6.6 | >99 |
| OC1=CCC(F)CC1F | O=C1CCC(F)CC1F | -7.3 | -7.3 | >99 |
| ON=C(CCl)c1ccc(F)cc1 | O=NC(CCl)c1ccc(F)cc1 | 17.4 | 16.7 | <1 |